Tautomers, calculated (isolated molecules, 298.15 K, machine-learned potential, ±1.9 kJ/mol)

tautomer A       tautomer B       ΔH (A to B) (kJ/mol)  ΔG (A to B) (kJ/mol)
CCCC(N)CC(=O)OC  CCCC(N)C=C(O)OC  95                    100